# Enthalpies of isomers, calculated (isolated molecules, 298.15 K)

## C16H22O2 (±1.2 kJ/mol)

{"isomer": "CC(C)[C@H]1CCCC[C@H]1OC(=O)c1ccccc1", "delta_h_relative_to_the_lowest_isomer_listed_kj_per_mol": 0.0}
{"isomer": "CC(C)[C@H]1CCCC[C@@H]1OC(=O)c1ccccc1", "delta_h_relative_to_the_lowest_isomer_listed_kj_per_mol": 0.2}

## C7H17BrClN5 (±1 kJ/mol)

{"isomer": "CC[C@]1(Br)NCN[C@](Cl)(CN)[C@H]1NN", "delta_h_relative_to_the_lowest_isomer_listed_kj_per_mol": 0.0}
{"isomer": "CC[C@]1(Br)NCN[C@](Cl)(CN)[C@@H]1NN", "delta_h_relative_to_the_lowest_isomer_listed_kj_per_mol": 12.8}
{"isomer": "CC[C@]1(Br)NCN[C@@](Cl)(CN)[C@H]1NN", "delta_h_relative_to_the_lowest_isomer_listed_kj_per_mol": 33.0}
{"isomer": "CC[C@]1(Br)NCN[C@@](Cl)(CN)[C@@H]1NN", "delta_h_relative_to_the_lowest_isomer_listed_kj_per_mol": 36.7}

## C12H12F3NO (±3 kJ/mol)

{"isomer": "O=C1C[C@H](c2ccccc2)CCN1C(F)(F)F", "delta_h_relative_to_the_lowest_isomer_listed_kj_per_mol": 0.0}
{"isomer": "Nc1ccc([C@H]2CC[C@H](C(F)(F)F)C2=O)cc1", "delta_h_relative_to_the_lowest_isomer_listed_kj_per_mol": 13.2}
{"isomer": "N[C@H]1CC[C@H](c2ccc(C(F)(F)F)cc2)C1=O", "delta_h_relative_to_the_lowest_isomer_listed_kj_per_mol": 30.9}
{"isomer": "CC[C@H]1NC(=O)[C@@H]1c1ccc(C(F)(F)F)cc1", "delta_h_relative_to_the_lowest_isomer_listed_kj_per_mol": 40.6}
{"isomer": "C=CCN(C=O)Cc1ccc(C(F)(F)F)cc1", "delta_h_relative_to_the_lowest_isomer_listed_kj_per_mol": 82.4}
{"isomer": "C=CCOC(=N)Cc1ccc(C(F)(F)F)cc1", "delta_h_relative_to_the_lowest_isomer_listed_kj_per_mol": 116.0}

## C8H13F2N (±0.9 kJ/mol)

{"isomer": "CN(C)/C(=C/C(F)F)C1CC1", "delta_h_relative_to_the_lowest_isomer_listed_kj_per_mol": 0.0}
{"isomer": "CN(C)/C(=C\\C(F)F)C1CC1", "delta_h_relative_to_the_lowest_isomer_listed_kj_per_mol": 13.3}